## Calculated geometry (isolated molecules, Å, at the energy minimum)

### C=CCO[P@@](=O)(O)OP(=O)(O)O, C3H8O7P2

20
C=CCO[P@@](=O)(O)OP(=O)(O)O C3H8O7P2
H -1.126 0.575 2.688
H -1.322 1.267 -1.897
C 0.043 -1.634 -2.191
H -0.709 -0.393 -3.705
O 2.216 1.433 1.312
O 0.782 0.525 3.277
H -2.644 0.121 -2.152
P -0.790 0.612 0.616
O 2.636 -0.816 2.114
O -1.611 -0.173 -0.438
O -1.679 0.483 1.888
P 1.503 0.255 2.034
O -0.318 1.945 0.235
O 0.483 -0.325 0.936
H 0.057 -1.900 -1.145
C -1.611 0.218 -1.826
H 2.579 -1.328 2.926
C -0.711 -0.641 -2.650
H 1.554 1.978 0.844
H 0.668 -2.202 -2.864

Rotational constants (GHz): 1.266, 0.538, 0.457

### O=C([C@@H](O)COc1ccncn1)[C@@H]1CNC[C@H]2CNCN[C@H]21, C14H21N5O3

43
O=C([C@@H](O)COc1ccncn1)[C@@H]1CNC[C@H]2CNCN[C@H]21 C14H21N5O3
C 1.780 1.728 -0.686
C 2.691 3.931 -1.049
C -0.304 2.033 -2.090
H -2.129 -5.843 1.045
H 1.053 3.493 0.058
H -0.478 3.077 -1.782
H 1.108 -2.396 1.084
H -1.988 1.250 -1.252
C -0.542 1.280 0.177
C -2.820 -3.133 3.525
H 1.309 0.725 -2.516
H 1.277 4.535 -2.374
C -1.832 -3.772 1.586
C -0.780 -2.187 0.130
H -1.135 0.658 0.842
H -0.497 -2.269 -0.915
H -1.670 -1.566 0.225
C 0.935 0.893 0.275
H -0.754 -1.474 2.463
H -3.004 -2.335 4.232
H 2.966 2.297 -3.162
H 2.759 4.927 -0.617
H 2.777 1.285 -0.745
C -2.330 -5.068 1.768
C 1.113 -0.588 0.015
H -0.658 2.320 0.521
O 0.011 -0.980 2.128
H -0.709 1.919 -3.096
O -1.097 -3.544 0.500
H 1.268 1.080 1.299
N -0.990 1.099 -1.198
C 1.187 1.729 -2.108
O 1.818 -1.029 -0.865
C 1.971 2.711 -2.983
H 3.703 3.525 -1.131
N 1.956 3.072 -0.131
C 0.384 -1.591 0.918
N -3.345 -4.311 3.798
C -3.082 -5.279 2.898
H -3.504 -6.252 3.107
H 1.491 2.823 -3.957
N 2.158 4.036 -2.397
N -2.068 -2.806 2.461

Rotational constants (GHz): 0.940, 0.115, 0.113

### O=C([C@H](O)COc1ccncn1)[C@@H]1CNC[C@@H]2CNCN[C@H]21, C14H21N5O3

43
O=C([C@H](O)COc1ccncn1)[C@@H]1CNC[C@@H]2CNCN[C@H]21 C14H21N5O3
H 1.825 -1.501 -0.764
C -0.593 2.100 2.231
H -1.751 1.949 -0.195
C -0.649 1.975 -0.255
H 0.806 0.640 2.457
H -1.685 2.142 2.291
O -1.879 -0.346 -1.549
H -0.210 -1.088 1.278
C 1.128 -2.007 -1.432
H -0.590 2.117 -2.282
C -0.598 -0.076 1.176
N -0.112 4.741 -0.451
N 2.073 -3.922 0.118
H -1.688 -0.144 1.163
H -0.202 2.635 3.096
N -0.198 0.700 2.336
N 1.812 -5.752 1.630
H -0.370 5.714 -0.543
H 0.945 0.555 -0.216
C -0.680 3.990 -1.554
O -0.404 -1.665 -3.250
C -0.689 -0.281 -1.312
H -1.180 -4.455 0.754
O 0.221 -2.811 -0.672
H 0.969 -0.270 -2.630
C -0.130 2.766 0.940
H -0.347 4.430 -2.492
H -1.786 4.016 -1.525
H -0.162 4.808 1.634
C 0.761 -3.779 0.079
C 0.480 -5.574 1.570
C 2.526 -4.914 0.899
H 1.695 -2.631 -2.118
H -0.121 -6.251 2.163
N -0.200 2.615 -1.488
C -0.147 0.536 -0.169
C 0.284 -1.023 -2.217
H -1.681 4.248 0.911
C -0.583 4.211 0.824
H 0.963 2.753 0.896
H -1.343 -1.523 -3.064
C -0.112 -4.596 0.805
H 3.601 -5.033 0.929

Rotational constants (GHz): 0.566, 0.144, 0.126